# Proton affinities of N#CCCN=C=N, calculated (gas phase, 298.15 K, from a machine-learned potential, ±0.019 eV)

ion formed: atom, proton affinity (eV)
- N#CCCN=C=[NH2+]: N, 8.852
- N#CCC[NH+]=C=N: N, 8.650
- N=C=NCCC#[NH+]: N, 8.258